## Bonds broken and formed, computed (gas phase, 298.15 K, bond dissociation enthalpies in kcal/mol, ±0.5 kcal/mol)

CC(C[N+](=O)[O-])CC(C)(C)C + Cl (hydrogen chloride) -> CC(C)(C)CC(CCl)C[N+](=O)[O-] + [H][H] (hydrogen)
Broken: C-H in CC(C[N+](=O)[O-])CC(C)(C)C 101.5, Cl-H in Cl (hydrogen chloride) 103.0
Formed: C-Cl in CC(C)(C)CC(CCl)C[N+](=O)[O-] 84.6, H-H in [H][H] (hydrogen) 104.1
ΔH = 204.5 - 188.7 = 15.8 kcal/mol